## Calculated conformers (isolated molecules, atoms numbered as in the SMILES, hydrogens last, from a machine-learned potential, ±0.004 eV)

### NN[C@]1([N+](=O)[O-])CC[C@@H](Br)c2nocc21

conformer: shape | energy above the lowest (eV)
1: H16-N1-N2-C3 -149°; N1-N2-C3-N4 -61°; N2-C3-N4-O5 158° | 0.000
2: H16-N1-N2-C3 -152°; N1-N2-C3-N4 -59°; N2-C3-N4-O5 -29° | 0.058
3: H16-N1-N2-C3 37°; N1-N2-C3-N4 -63°; N2-C3-N4-O5 81°; hydrogen bond N1-H···O5 2.24 Å | 0.088
4: H16-N1-N2-C3 150°; N1-N2-C3-N4 57°; N2-C3-N4-O5 -143° | 0.118
5: H16-N1-N2-C3 33°; N1-N2-C3-N4 -60°; N2-C3-N4-O5 -95°; hydrogen bond N1-H···O6 2.19 Å | 0.236

### NC(=O)COC(=O)/C=C\Oc1ccccc1

1: H17-N1-C2-O3 -177°; N1-C2-C4-O5 -2°; C2-C4-O5-C6 -177°; C4-O5-C6-O7 -1°; O5-C6-C8-C9 -1° | 0.000
2: H17-N1-C2-O3 3°; N1-C2-C4-O5 -58°; C2-C4-O5-C6 88°; C4-O5-C6-O7 -4°; O5-C6-C8-C9 180°; hydrogen bond N1-H···O7 2.06 Å | 0.064

### CN(C)c1nc(CN)c[nH]1

1: C1-N2-C4-N5 -16°; N5-C6-C7-N8 -60°; C6-C7-N8-H19 -59° | 0.000
2: C1-N2-C4-N5 153°; N5-C6-C7-N8 166°; C6-C7-N8-H19 -69° | 0.036
3: C1-N2-C4-N5 -154°; N5-C6-C7-N8 167°; C6-C7-N8-H19 174° | 0.039
4: C1-N2-C4-N5 143°; N5-C6-C7-N8 -59°; C6-C7-N8-H19 50° | 0.040

### CS(=O)(=O)CC(=O)Nc1cccc(C2CC2)c1

1: C1-S2-C5-C6 -54°; S2-C5-C6-O7 129°; C5-C6-N8-C9 178°; C6-N8-C9-C10 9°; C12-C13-C14-C15 34°; hydrogen bond N8-H···O4 2.04 Å | 0.000
2: C1-S2-C5-C6 -55°; S2-C5-C6-O7 129°; C5-C6-N8-C9 178°; C6-N8-C9-C10 8°; C12-C13-C14-C15 142°; hydrogen bond N8-H···O3 2.04 Å | 0.003
3: C1-S2-C5-C6 55°; S2-C5-C6-O7 -127°; C5-C6-N8-C9 -179°; C6-N8-C9-C10 -9°; C12-C13-C14-C15 133°; hydrogen bond N8-H···O3 2.05 Å | 0.044
4: C1-S2-C5-C6 55°; S2-C5-C6-O7 -127°; C5-C6-N8-C9 -177°; C6-N8-C9-C10 166°; C12-C13-C14-C15 -137°; hydrogen bond N8-H···O4 2.05 Å | 0.045
5: C1-S2-C5-C6 -54°; S2-C5-C6-O7 128°; C5-C6-N8-C9 178°; C6-N8-C9-C10 -175°; C12-C13-C14-C15 -64°; hydrogen bond N8-H···O3 2.05 Å | 0.048

### C/N=C/Cc1ccco1

1: N2-C3-C4-C5 -126°; C3-C4-C5-C6 106° | 0.000
2: N2-C3-C4-C5 -129°; C3-C4-C5-C6 -118° | 0.003

### COc1cc(C(=O)Nc2nnc(B(O)OC(C)=O)s2)c[nH]1

1: C1-O2-C3-C4 0°; C4-C5-C6-O7 -179°; C5-C6-N8-C9 180°; C6-N8-C9-N10 180°; N11-C12-B13-O14 -180°; hydrogen bond O14-H···O18 1.87 Å | 0.000
2: C1-O2-C3-C4 0°; C4-C5-C6-O7 9°; C5-C6-N8-C9 -179°; C6-N8-C9-N10 -179°; N11-C12-B13-O14 -179°; hydrogen bond O14-H···O18 1.88 Å | 0.025
3: C1-O2-C3-C4 -1°; C4-C5-C6-O7 175°; C5-C6-N8-C9 -179°; C6-N8-C9-N10 178°; N11-C12-B13-O14 -3°; hydrogen bond O14-H···O18 1.90 Å | 0.048
4: C1-O2-C3-C4 -1°; C4-C5-C6-O7 179°; C5-C6-N8-C9 -178°; C6-N8-C9-N10 178°; N11-C12-B13-O14 6°; hydrogen bond O14-H···N11 2.16 Å | 0.079
5: C1-O2-C3-C4 0°; C4-C5-C6-O7 -176°; C5-C6-N8-C9 179°; C6-N8-C9-N10 -178°; N11-C12-B13-O14 163° | 0.176